Computed bond lengths and angles of N#Cc1cccc(CCCl)c1 (isolated molecules, atoms numbered as in the SMILES, hydrogens last):

{"bond": "N1#C2", "length_angstrom": 1.158}
{"bond": "C2-C3", "length_angstrom": 1.435}
{"bond": "C3:C4", "length_angstrom": 1.395}
{"bond": "C4:C5", "length_angstrom": 1.388}
{"bond": "C5:C6", "length_angstrom": 1.390}
{"bond": "C6:C7", "length_angstrom": 1.395}
{"bond": "C7-C8", "length_angstrom": 1.505}
{"bond": "C8-C9", "length_angstrom": 1.520}
{"bond": "C9-Cl10", "length_angstrom": 1.784}
{"bond": "C7:C11", "length_angstrom": 1.391}
{"bond": "C11:C3", "length_angstrom": 1.396}

{"angle": "N1-C2-C3", "value_degrees": 179.8}
{"angle": "C2-C3-C4", "value_degrees": 119.9}
{"angle": "C2-C3-C11", "value_degrees": 119.6}
{"angle": "C4-C3-C11", "value_degrees": 120.6}
{"angle": "C3-C4-C5", "value_degrees": 119.2}
{"angle": "C4-C5-C6", "value_degrees": 120.2}
{"angle": "C5-C6-C7", "value_degrees": 121.0}
{"angle": "C6-C7-C8", "value_degrees": 120.7}
{"angle": "C6-C7-C11", "value_degrees": 118.8}
{"angle": "C8-C7-C11", "value_degrees": 120.5}
{"angle": "C7-C8-C9", "value_degrees": 110.2}
{"angle": "C8-C9-Cl10", "value_degrees": 110.8}
{"angle": "C7-C11-C3", "value_degrees": 120.3}